Dumbbell cut from silicon carbide, C18H46Si18, heated, 1.5 ps at each temperature, calculated

| temperature (K) | bonds left from before heating | pieces | outcome |
| --- | --- | --- | --- |
| 300 | 100% | 1 | holds its shape |
| 700 | 100% | 1 | holds its shape |
| 1100 | 100% | 1 | bends but holds |
| 1600 | 100% | 1 | holds its shape |
| 2200 | 100% | 1 | holds its shape |

* * *

Tree cut from germanium, Ge10H18, heated, 1.5 ps at each temperature

| temperature (K) | bonds left from before heating | pieces | outcome |
| --- | --- | --- | --- |
| 300 | 100% | 1 | holds its shape |
| 700 | 100% | 1 | holds its shape |
| 1100 | 100% | 1 | holds its shape |
| 1600 | 100% | 1 | holds its shape |
| 2200 | 100% | 1 | bends but holds |